**Conformers (calculated, gas phase, atoms numbered as in the SMILES, hydrogens last, from a machine-learned potential, ±0.4 kJ/mol)**

**C[C@@H](O)CCc1ccccc1**

conformer: shape | energy above the lowest (kJ/mol)
1: C1-C2-O3-H16 -55°; C1-C2-C4-C5 180°; C2-C4-C5-C6 -62°; C4-C5-C6-C7 -76° | 0.0
2: C1-C2-O3-H16 179°; C1-C2-C4-C5 164°; C2-C4-C5-C6 61°; C4-C5-C6-C7 71° | 2.2
3: C1-C2-O3-H16 -56°; C1-C2-C4-C5 179°; C2-C4-C5-C6 -178°; C4-C5-C6-C7 91° | 2.6
4: C1-C2-O3-H16 -179°; C1-C2-C4-C5 65°; C2-C4-C5-C6 61°; C4-C5-C6-C7 -108° | 5.0
5: C1-C2-O3-H16 -53°; C1-C2-C4-C5 -60°; C2-C4-C5-C6 -175°; C4-C5-C6-C7 -92° | 6.0

**C[C@@H](O)CN**

1: C1-C2-O3-H10 162°; C1-C2-C4-N5 -175°; C2-C4-N5-H13 163°; hydrogen bond O3-H···N5 2.19 Å | 0.0
2: C1-C2-O3-H10 84°; C1-C2-C4-N5 -68°; C2-C4-N5-H13 82°; hydrogen bond O3-H···N5 2.21 Å | 4.1
3: C1-C2-O3-H10 -64°; C1-C2-C4-N5 176°; C2-C4-N5-H13 177° | 9.0
4: C1-C2-O3-H10 -58°; C1-C2-C4-N5 180°; C2-C4-N5-H13 -64° | 9.5

**C[C@@H](O)COc1ccccc1**

1: C1-C2-O3-H16 172°; C1-C2-C4-O5 -179°; C2-C4-O5-C6 176°; C4-O5-C6-C7 2° | 0.0
2: C1-C2-O3-H16 71°; C1-C2-C4-O5 -63°; C2-C4-O5-C6 -178°; C4-O5-C6-C7 179° | 3.9
3: C1-C2-O3-H16 171°; C1-C2-C4-O5 -177°; C2-C4-O5-C6 -84°; C4-O5-C6-C7 2° | 5.8
4: C1-C2-O3-H16 -54°; C1-C2-C4-O5 63°; C2-C4-O5-C6 180°; C4-O5-C6-C7 0° | 8.6

**C[C@@H](O)Cc1ccc(N)cc1**

1: C1-C2-O3-H16 175°; C1-C2-C4-C5 -179°; C2-C4-C5-C6 -81°; C7-C8-N9-H21 -27° | 0.0
2: C1-C2-O3-H16 64°; C1-C2-C4-C5 -64°; C2-C4-C5-C6 93°; C7-C8-N9-H21 27° | 3.5
3: C1-C2-O3-H16 -52°; C1-C2-C4-C5 66°; C2-C4-C5-C6 76°; C7-C8-N9-H21 27° | 6.5
4: C1-C2-O3-H16 179°; C1-C2-C4-C5 66°; C2-C4-C5-C6 77°; C7-C8-N9-H21 156° | 6.6
5: C1-C2-O3-H16 -47°; C1-C2-C4-C5 -51°; C2-C4-C5-C6 106°; C7-C8-N9-H21 156° | 8.9

**C[C@@H](O)Cc1ccccc1**

1: C1-C2-O3-H15 177°; C1-C2-C4-C5 -180°; C2-C4-C5-C6 -81° | 0.0
2: C1-C2-O3-H15 63°; C1-C2-C4-C5 -63°; C2-C4-C5-C6 93° | 3.6
3: C1-C2-O3-H15 -52°; C1-C2-C4-C5 66°; C2-C4-C5-C6 75° | 5.8
4: C1-C2-O3-H15 -64°; C1-C2-C4-C5 171°; C2-C4-C5-C6 79° | 8.0
5: C1-C2-O3-H15 -48°; C1-C2-C4-C5 -51°; C2-C4-C5-C6 106° | 8.1